Conformers (calculated, gas phase, atoms numbered as in the SMILES, hydrogens last, from a machine-learned potential, ±0.4 kJ/mol)

CC(C)/N=C/C=C\S(C)(=O)=O:

conformer: shape, energy above the lowest (kJ/mol)
1: C1-C2-N4-C5 -118°; N4-C5-C6-C7 -178°; C6-C7-S8-C9 102°, 0.0
2: C1-C2-N4-C5 -120°; N4-C5-C6-C7 179°; C6-C7-S8-C9 180°, 6.1
3: C1-C2-N4-C5 -122°; N4-C5-C6-C7 53°; C6-C7-S8-C9 -84°, 10.8
4: C1-C2-N4-C5 75°; N4-C5-C6-C7 179°; C6-C7-S8-C9 107°, 11.2

CC(C)/N=C\C=C/S(C)(=O)=O:

1: C1-C2-N4-C5 146°; N4-C5-C6-C7 -168°; C6-C7-S8-C9 72°, 0.0
2: C1-C2-N4-C5 -137°; N4-C5-C6-C7 167°; C6-C7-S8-C9 -72°, 0.1
3: C1-C2-N4-C5 149°; N4-C5-C6-C7 -179°; C6-C7-S8-C9 180°, 6.2
4: C1-C2-N4-C5 -101°; N4-C5-C6-C7 -84°; C6-C7-S8-C9 -55°, 10.4